Conformers of O=C(Nc1ncncn1)c1cnccn1 (computed, isolated molecules, atoms numbered as in the SMILES, hydrogens last, ±0.4 kJ/mol):

| conformer | shape | relative energy (kJ/mol) |
| --- | --- | --- |
| 1 | O1-C2-N3-C4 0°; C2-N3-C4-N5 1°; O1-C2-C10-C11 0° | 0.00 |
| 2 | O1-C2-N3-C4 155°; C2-N3-C4-N5 -11°; O1-C2-C10-C11 -39° | 15.56 |